# Calculated acidities of CN(C)CC(O)CC(N)=O (gas phase, 298.15 K, ±2 kJ/mol)

| ion formed | atom | deprotonation enthalpy (kJ/mol) |
| --- | --- | --- |
| CN(C)CC(O)CC([NH-])=O | N | 1476.0 |
| CN(C)CC([O-])CC(N)=O | O | 1491.8 |
| CN(C)CC(O)[CH-]C(N)=O | C | 1536.5 |